Computed isomers of C16H24N4O (gas phase, 298.15 K, machine-learned potential, ±0.013 eV):

| isomer | ΔH relative to the lowest isomer listed (eV) |
| --- | --- |
| CNc1cccc(N(C/C=N/O)[C@@H]2CC[C@H]3CCC[C@@H]32)n1 | 0.412 |
| CNc1cccc(N(C/C=N\O)[C@@H]2CC[C@@H]3CCC[C@H]32)n1 | 0.363 |
| CNc1cccc(N(C/C=N/O)[C@@H]2CC[C@@H]3CCC[C@@H]32)n1 | 0.090 |
| CNc1cccc(N(C/C=N/O)[C@@H]2CC[C@H]3CCC[C@H]32)n1 | 0.000 |